## Calculated conformers (isolated molecules, atoms numbered as in the SMILES, hydrogens last, machine-learned potential, ±0.1 kcal/mol)

### CC(=O)OC[C@@H](N=O)c1ccco1

conformer: shape | relative energy (kcal/mol)
1: C1-C2-O4-C5 179°; C2-O4-C5-C6 -73°; O4-C5-C6-N7 -173°; C5-C6-N7-O8 0°; C5-C6-C9-C10 125° | 0.00
2: C1-C2-O4-C5 178°; C2-O4-C5-C6 -175°; O4-C5-C6-N7 67°; C5-C6-N7-O8 16°; C5-C6-C9-C10 134° | 0.18
3: C1-C2-O4-C5 -178°; C2-O4-C5-C6 80°; O4-C5-C6-N7 63°; C5-C6-N7-O8 -103°; C5-C6-C9-C10 -90° | 0.23
4: C1-C2-O4-C5 -180°; C2-O4-C5-C6 176°; O4-C5-C6-N7 172°; C5-C6-N7-O8 8°; C5-C6-C9-C10 131° | 1.04
5: C1-C2-O4-C5 -177°; C2-O4-C5-C6 179°; O4-C5-C6-N7 174°; C5-C6-N7-O8 7°; C5-C6-C9-C10 131° | 1.09

### CC(C)(C)[C@@H](CB(O)O)N=O

1: C1-C2-C5-C6 -174°; C2-C5-C6-B7 72°; C5-C6-B7-O8 36°; C6-B7-O8-H24 -6°; C6-B7-O9-H25 -176°; hydrogen bond O8-H···N10 2.05 Å | 0.00
2: C1-C2-C5-C6 -68°; C2-C5-C6-B7 179°; C5-C6-B7-O8 42°; C6-B7-O8-H24 179°; C6-B7-O9-H25 8° | 0.43
3: C1-C2-C5-C6 -68°; C2-C5-C6-B7 175°; C5-C6-B7-O8 45°; C6-B7-O8-H24 -5°; C6-B7-O9-H25 -176° | 2.19

### CC(C)(C)[C@@H](CBr)N=O

1: C1-C2-C5-C6 -172°; C2-C5-C6-Br7 -171°; C2-C5-N8-O9 115° | 0.00
2: C1-C2-C5-C6 64°; C2-C5-C6-Br7 -166°; C2-C5-N8-O9 -110° | 0.70
3: C1-C2-C5-C6 -62°; C2-C5-C6-Br7 -98°; C2-C5-N8-O9 106° | 2.15
4: C1-C2-C5-C6 171°; C2-C5-C6-Br7 71°; C2-C5-N8-O9 158° | 3.18
5: C1-C2-C5-C6 41°; C2-C5-C6-Br7 69°; C2-C5-N8-O9 13° | 4.85